## Calculated deprotonation enthalpies (gas phase, 298.15 K, ±2 kJ/mol)

### CC(C)C(N)C(=O)NCS

ion formed	atom	deprotonation enthalpy (kJ/mol)
CC(C)C(N)C(=O)NC[S-]	S	1436.0
CC(C)C(N)C(=O)[N-]CS	N	1470.6
CC(C)[C-](N)C(=O)NCS	C	1543.3

### CC(C)C(N)C(=O)NCS(C)(=O)=O

ion formed	atom	deprotonation enthalpy (kJ/mol)
CC(C)C(N)C(=O)[N-]CS(C)(=O)=O	N	1422.5
CC(C)[C-](N)C(=O)NCS(C)(=O)=O	C	1505.5
CC(C)C(N)C(=O)N[CH-]S(C)(=O)=O	C	1509.9
[CH2-]S(=O)(=O)CNC(=O)C(N)C(C)C	C	1513.8

### CC(C)C(N)C(=O)NC[N+](=O)[O-]

ion formed	atom	deprotonation enthalpy (kJ/mol)
CC(C)C(N)C(=O)[N-]C[N+](=O)[O-]	N	1432.2
CC(C)C(N)C(=O)N[CH-][N+](=O)[O-]	C	1442.9
CC(C)[C-](N)C(=O)NC[N+](=O)[O-]	C	1519.1

### CC(C)CNC(=O)C(N)C(F)(F)F

ion formed	atom	deprotonation enthalpy (kJ/mol)
CC(C)C[N-]C(=O)C(N)C(F)(F)F	N	1453.6
CC(C)CNC(=O)[C-](N)C(F)(F)F	C	1498.6
CC(C)CNC(=O)C([NH-])C(F)(F)F	N	1532.3

### CC(C)CNC(=O)C(N)C(N)=O

ion formed	atom	deprotonation enthalpy (kJ/mol)
CC(C)CNC(=O)C(N)C([NH-])=O	N	1455.2
CC(C)C[N-]C(=O)C(N)C(N)=O	N	1456.2
CC(C)CNC(=O)[C-](N)C(N)=O	C	1468.1

### CC(C)CNC(=O)C(N)C1CC1

ion formed	atom	deprotonation enthalpy (kJ/mol)
CC(C)C[N-]C(=O)C(N)C1CC1	N	1490.9
CC(C)CNC(=O)[C-](N)C1CC1	C	1574.2
CC(C)CNC(=O)C([NH-])C1CC1	N	1579.8

### CC(C)CNC(=O)C(N)C=O

ion formed	atom	deprotonation enthalpy (kJ/mol)
CC(C)CNC(=O)[C-](N)C=O	C	1423.8
CC(C)C[N-]C(=O)C(N)C=O	N	1479.2
CC(C)CNC(=O)C([NH-])C=O	N	1554.9

### CC(C)CNC(=O)C(N)CN

ion formed	atom	deprotonation enthalpy (kJ/mol)
CC(C)C[N-]C(=O)C(N)CN	N	1488.7
CC(C)CNC(=O)C([NH-])CN	N	1573.0
CC(C)CNC(=O)[C-](N)CN	C	1574.6

### CC(C)CNC(=O)C(N)Cc1ccccc1

ion formed	atom	deprotonation enthalpy (kJ/mol)
CC(C)C[N-]C(=O)C(N)Cc1ccccc1	N	1483.2
CC(C)CNC(=O)[C-](N)Cc1ccccc1	C	1558.2
CC(C)CNC(=O)C([NH-])Cc1ccccc1	N	1565.0

### CC(C)CNC(=O)C(N)O

ion formed	atom	deprotonation enthalpy (kJ/mol)
CC(C)C[N-]C(=O)C(N)O	N	1473.4
CC(C)CNC(=O)C(N)[O-]	O	1505.1
CC(C)CNC(=O)C([NH-])O	N	1559.1
CC(C)CNC(=O)[C-](N)O	C	1582.3

### CC(C)CNC(=O)C(N)S(C)(=O)=O

ion formed	atom	deprotonation enthalpy (kJ/mol)
CC(C)C[N-]C(=O)C(N)S(C)(=O)=O	N	1440.8
CC(C)CNC(=O)[C-](N)S(C)(=O)=O	C	1456.1
[CH2-]S(=O)(=O)C(N)C(=O)NCC(C)C	C	1491.9

### CC(C)CNC(=O)C(N)[N+](=O)[O-]

ion formed	atom	deprotonation enthalpy (kJ/mol)
CC(C)CNC(=O)[C-](N)[N+](=O)[O-]	C	1394.6
CC(C)C[N-]C(=O)C(N)[N+](=O)[O-]	N	1441.9